# Geometry and vibrations (calculated, isolated molecules, Å, at the energy minimum)

## N#CCNS(=O)(=O)c1cccc(C(N)=O)c1, C9H9N3O3S

25
C9H9N3O3S
H -1.3695 3.0919 2.0030
N -2.5896 -1.3110 -1.4693
C 0.5448 1.0579 0.1103
H 3.0668 -2.0618 -0.6280
C -1.7778 0.6613 -0.3303
H -0.1643 -0.3289 -1.3609
H -1.8014 -1.8219 -1.1049
H -3.1503 1.8651 0.7667
C 0.2304 2.0280 1.0554
S 2.2248 0.6293 -0.1625
C -2.8959 -0.0684 -1.0129
H -3.3570 -1.8424 -1.8407
C -0.4422 0.3844 -0.6000
H 3.2216 -0.4564 1.4942
C -2.1053 1.6464 0.5996
C -1.1076 2.3282 1.2854
H 1.0217 2.5427 1.5800
C 1.1234 -2.4678 -0.0026
N 2.4672 -0.6584 0.8551
H 2.9227 -2.6678 1.0315
O 2.3432 0.1387 -1.4982
N 0.0497 -2.8013 -0.2660
O 3.0520 1.6713 0.3497
O -3.9934 0.4408 -1.1472
C 2.4858 -2.0000 0.2924

Vibrational wavenumbers, cm⁻¹: 37, 50, 72, 97, 124, 132, 162, 204, 234, 257, 288, 309, 325, 350, 363, 403, 416, 433, 489, 494, 529, 570, 599, 606, 630, 664, 695, 708, 766, 793, 832, 854, 924, 945, 963, 1010, 1014, 1016, 1098, 1112, 1123, 1127, 1161, 1183, 1203, 1292, 1311, 1343, 1354, 1394, 1412, 1443, 1453, 1476, 1516, 1625, 1643, 1652, 1758, 2307, 3066, 3128, 3198, 3211, 3219, 3221, 3555, 3595, 3695
Zero-point energy: 114.7 kcal/mol
Entropy at 298.15 K (vibrations below 60 cm^-1 counted as 60): 508.0 J/(mol K)
Rotational constants (GHz): 0.755, 0.383, 0.288

## NS(=O)(=O)[C@@H]1[C@@H](SCc2nnsn2)[C@@H]2CCSCC[C@@]2(Cl)C[C@@H]1Cl, C12H18Cl2N4O2S4

42
C12H18Cl2N4O2S4
H 2.7141 -2.1820 3.0923
H -1.6411 -2.3053 0.2358
H -0.8815 1.6207 -1.9249
C -1.9029 -1.2496 0.3398
C -1.1621 0.6680 -2.3805
H 3.4135 -2.9470 1.7361
Cl -0.8259 -2.0214 -2.3612
H 0.5192 -1.8614 0.9489
C -2.6758 0.5918 -2.4712
N -0.5403 3.5113 -0.1067
H 1.2765 -0.4459 -2.9777
C -0.3875 -0.4224 -1.6198
C 0.5116 1.4857 2.6742
H -0.7735 0.6749 -3.4032
H 1.5790 1.6157 2.5208
S -3.5718 0.6663 -0.9046
H -0.9569 0.6391 0.1027
H 1.8973 0.7877 0.3810
H -4.0509 -1.2830 0.3201
H -2.0389 -1.0546 1.4022
H 1.2374 0.9277 -1.8767
Cl 2.1978 -2.5525 -1.1492
H 3.1156 -0.4319 -1.3287
O 3.2594 0.1903 2.5581
C 1.8511 -0.3066 0.3943
C -3.2420 -1.0222 -0.3610
C 1.0870 -0.1550 -1.9459
S 3.2332 -0.7465 1.4791
S 0.0883 -0.2771 2.5779
N 2.8316 -2.2035 2.0910
H -3.0260 1.4469 -3.0493
O 4.3755 -0.9030 0.6370
C -0.7017 -0.4016 -0.0960
S -1.9033 3.7396 0.7869
H -2.9929 -0.3096 -2.9951
C 2.1256 -0.7627 -1.0308
C -0.2585 2.3767 1.7659
H 0.2739 1.7374 3.7062
N 0.2717 2.7431 0.5566
H -3.3402 -1.6552 -1.2409
N -1.4588 2.8502 2.0543
C 0.4733 -0.7731 0.8623

Vibrational wavenumbers, cm⁻¹: 28, 42, 49, 59, 66, 83, 92, 126, 135, 150, 154, 163, 172, 192, 206, 216, 238, 251, 255, 279, 296, 300, 335, 342, 353, 359, 372, 409, 417, 429, 465, 482, 518, 525, 531, 552, 575, 586, 609, 618, 638, 661, 692, 702, 721, 743, 755, 782, 791, 803, 844, 864, 867, 878, 898, 914, 955, 958, 990, 1010, 1017, 1026, 1032, 1056, 1082, 1085, 1114, 1128, 1138, 1143, 1169, 1172, 1190, 1212, 1224, 1231, 1238, 1261, 1268, 1272, 1284, 1296, 1306, 1326, 1339, 1344, 1349, 1357, 1374, 1380, 1390, 1396, 1403, 1411, 1460, 1464, 1470, 1474, 1480, 1492, 1493, 1574, 3018, 3024, 3039, 3040, 3055, 3061, 3066, 3076, 3088, 3094, 3101, 3107, 3110, 3122, 3132, 3155, 3546, 3672
Zero-point energy: 198.6 kcal/mol
Entropy at 298.15 K (vibrations below 60 cm^-1 counted as 60): 674.0 J/(mol K)
Rotational constants (GHz): 0.225, 0.158, 0.115